Computed enthalpies of homolysis of CC(=O)Oc1cc(N)nc(CN)n1 (isolated molecules, 298.15 K, machine-learned potential, ±2 kJ/mol)

| bond | radicals formed | enthalpy of homolysis (kJ/mol) |
| --- | --- | --- |
| C-H | CC(=O)Oc1[c]c(N)nc(CN)n1 + [H] | 478.4 |
| C-N | CC(=O)Oc1c[c]nc(CN)n1 + [NH2] | 453.0 |
| N-H | CC(=O)Oc1cc([NH])nc(CN)n1 + [H] | 422.9 |
| N-H | CC(=O)Oc1cc(N)nc(C[NH])n1 + [H] | 417.8 |
| C-O | CC([O])=O + NCc1n[c]cc(N)n1 | 413.0 |
| C-H | [CH2]C(=O)Oc1cc(N)nc(CN)n1 + [H] | 411.6 |
| C-C | CC(=O)Oc1cc(N)n[c]n1 + [CH2]N | 398.1 |
| C-C | [CH3] + NCc1nc(N)cc(O[C]=O)n1 | 384.5 |
| C-O | C[C]=O + NCc1nc(N)cc([O])n1 | 351.9 |
| C-N | [CH2]c1nc(N)cc(OC(C)=O)n1 + [NH2] | 322.5 |
| C-H | CC(=O)Oc1cc(N)nc([CH]N)n1 + [H] | 322.5 |